# Computed reaction energies (gas phase, 298.15 K, ±0.03 to 0.06 eV)

| reaction | reaction enthalpy (eV) |
| --- | --- |
| CC(=O)NCOC=O + Cc1cccc(O)c1 ⇌ CC(=O)NCOC(=O)c1cccc(O)c1 + C | -0.466 |
| CC(=O)NCO + O=C(O)c1cccc(O)c1 ⇌ CC(=O)NCOC(=O)c1cccc(O)c1 + O | -0.125 |
| CC(=O)NN1C=CCC1 + O ⇌ CC(=O)NN1CCC(O)C1 | -0.466 |
| CC(=O)NN1CCC(=O)C1 + [H][H] ⇌ CC(=O)NN1CCC(O)C1 | -0.745 |
| CC(C)NC(C(=O)O)C(F)F ⇌ O=C(O)C(NC1CC1)C(F)F + [H][H] | 1.673 |
| FC(F)CNC1CC1 + O=C=O ⇌ O=C(O)C(NC1CC1)C(F)F | 0.314 |
| CCOC1(C(F)F)CC(B(O)O)CC1(Cl)C(F)(F)F + Cl ⇌ CCOC1(C(F)F)CC(B(O)O)CC1C(F)(F)F + ClCl | 0.883 |
| CC + COC1(C(F)F)CC(B(O)O)CC1C(F)(F)F ⇌ CCOC1(C(F)F)CC(B(O)O)CC1C(F)(F)F + C | -0.394 |
| CC(C)(C)CCN + CCNC(C)=O ⇌ CC(=O)NCC(N)CC(C)(C)C + C | -0.250 |
| CC(=O)NC(Cl)C(N)CC(C)(C)C + Cl ⇌ CC(=O)NCC(N)CC(C)(C)C + ClCl | 1.469 |
| C#Cc1nnc(NC(=O)Nc2nnsn2)c2c([N+](=O)[O-])ccc(B(O)O)c12 + O ⇌ C#Cc1nnc(NC(=O)Nc2nnsn2)c2cccc(B(O)O)c12 + O[N+](=O)[O-] | 0.886 |
| C#Cc1nnc(NC(=O)Nc2nnsn2)c2c(Cl)ccc(B(O)O)c12 + Cl ⇌ C#Cc1nnc(NC(=O)Nc2nnsn2)c2cccc(B(O)O)c12 + ClCl | 0.835 |
| Clc1ccc(-c2csc(-c3ccccc3)n2)cc1 + Cl ⇌ c1ccc(-c2csc(-c3ccccc3)n2)cc1 + ClCl | 1.280 |
| O=[N+]([O-])c1ccccc1-c1nc(-c2ccccc2)cs1 + O ⇌ c1ccc(-c2csc(-c3ccccc3)n2)cc1 + O[N+](=O)[O-] | 1.050 |